## Reaction thermochemistry, calculated (gas phase, 298.15 K, machine-learned potential, ±3 kJ/mol)

| reaction | type | heat of reaction (kJ/mol) |
| --- | --- | --- |
| ClC1CCC2CSCC2CCN1 + Cl → C1CNCCC2CSCC2C1 + ClCl | reverse of the chlorination of a saturated carbon | 157.4 |
| ClC1CNCCC2CSCC2C1 + Cl → C1CNCCC2CSCC2C1 + ClCl | reverse of the chlorination of a saturated carbon | 134.0 |
| O=S1CC2CCCNCCC2C1 + O → C1CNCCC2CSCC2C1 + OO | reverse of the oxidation of the sulfur atom with hydrogen peroxide | 215.5 |
| O=S1CNC2CCNCCCC2C1 + O → C1CNCCC2NCSCC2C1 + OO | reverse of the oxidation of the sulfur atom with hydrogen peroxide | 225.2 |
| ClC1NC2CCNCCCC2CS1 + Cl → C1CNCCC2NCSCC2C1 + ClCl | reverse of the chlorination of a saturated carbon | 139.2 |
| ClC1CC2NCSCC2CCCN1 + Cl → C1CNCCC2NCSCC2C1 + ClCl | reverse of the chlorination of a saturated carbon | 153.0 |
| ClC1CNCCC2SCCC2C1 + Cl → C1CNCCC2SCCC2C1 + ClCl | reverse of the chlorination of a saturated carbon | 129.4 |
| ClC1CCNCCC2SCCC12 + Cl → C1CNCCC2SCCC2C1 + ClCl | reverse of the chlorination of a saturated carbon | 134.7 |
| O=S1CCC2CCCNCCC21 + O → C1CNCCC2SCCC2C1 + OO | reverse of the oxidation of the sulfur atom with hydrogen peroxide | 215.4 |